# Reaction energies (computed, isolated molecules, 298.15 K, ±0.7 kcal/mol)

reaction: type, heat of reaction (kcal/mol)
- C=CC(OC#N)OC(F)(F)F + C ⇌ C=CC + N#COCOC(F)(F)F: exchange of groups with methane, 6.2
- C=CC(OC#N)OC(F)(F)F + [H][H] ⇌ CCC(OC#N)OC(F)(F)F: hydrogenation of the C=C bond, -34.1
- C=CC(OC#N)OC(F)(F)F + C=CC=C ⇌ N#COC(OC(F)(F)F)C1CC=CCC1: Diels-Alder reaction with 1,3-butadiene, -43.5
- C=CC(OC#N)OC(F)(F)F + ClCl ⇌ C=CC(Cl)(OC#N)OC(F)(F)F + Cl: chlorination of a saturated carbon, -23.2